Bonds broken and formed, calculated (gas phase, 298.15 K, bond dissociation enthalpies in kJ/mol, from a machine-learned potential, ±2 kJ/mol)

CSC1CC(Br)C(=O)O1 + [H][H] (hydrogen) -> CSC1CCC(=O)O1 + Br (hydrogen bromide): ΔH -71 kJ/mol
  broken: C-Br in CSC1CC(Br)C(=O)O1 258, H-H in [H][H] (hydrogen) 435
  formed: C-H in CSC1CCC(=O)O1 399, Br-H in Br (hydrogen bromide) 365